**Binding of pairs of molecules, calculated (gas phase, best geometry found, against the relaxed molecules far apart, machine-learned potential, ±0.4 kJ/mol)**

pair,energy gained on contact (kJ/mol)
C=COCCO with CCl,17
N[C@@H](O)CF with CC=O,22
N=C=NCCF with C1CO1,29
N=C(O)CS with CSC,29
[C-]#[N+]CCC#N with N#Cc1ccccc1,31
[Cl-] with c1ccccc1,35

19
C=COCCO and CCl, energy gained on contact 17 kJ/mol
C -2.403 0.729 -1.990
C -1.847 -0.480 -2.072
O -0.643 -0.868 -1.586
C 0.103 0.125 -0.893
C 1.345 -0.560 -0.387
O 1.026 -1.590 0.533
H -3.374 0.874 -2.435
H -1.934 1.568 -1.502
H -2.337 -1.306 -2.567
H 0.356 0.945 -1.570
H -0.482 0.515 -0.059
H 1.914 -0.958 -1.231
H 1.964 0.160 0.144
H 0.399 -2.168 0.091
C 1.218 0.473 3.185
Cl 0.803 1.940 2.257
H 1.026 -0.390 2.558
H 2.266 0.533 3.451
H 0.600 0.459 4.075

18
N[C@@H](O)CF and CC=O, energy gained on contact 22 kJ/mol
N -0.639 1.845 0.914
C -0.661 0.725 1.824
O -1.496 -0.344 1.439
C 0.757 0.261 2.068
F 1.340 -0.103 0.852
H -0.204 1.567 0.044
H -1.587 2.122 0.703
H -1.058 1.068 2.780
H -1.220 -0.657 0.568
H 0.763 -0.618 2.708
H 1.360 1.060 2.493
C 0.934 -0.659 -2.404
C -0.344 -1.413 -2.236
O -1.046 -1.369 -1.253
H 0.818 0.047 -3.228
H 1.727 -1.351 -2.691
H 1.204 -0.140 -1.491
H -0.649 -2.042 -3.090

18
N=C=NCCF and C1CO1, energy gained on contact 29 kJ/mol
N 0.357 -2.296 0.153
C -0.003 -1.429 0.931
N -0.448 -0.693 1.803
C 0.370 0.285 2.499
C 0.227 1.645 1.868
F 0.758 1.620 0.583
H 0.382 -2.080 -0.845
H 0.022 0.352 3.530
H 1.423 -0.002 2.510
H -0.821 1.928 1.785
H 0.776 2.395 2.437
C 0.187 0.142 -2.464
C -1.107 -0.532 -2.457
O 0.106 -1.289 -2.561
H 0.526 0.627 -3.369
H 0.592 0.514 -1.533
H -1.633 -0.650 -1.518
H -1.714 -0.537 -3.351